Computed geometry (isolated molecules, Å, at the energy minimum)

25
C8H13N3O
H -1.044 -1.079 1.469
H 3.112 -3.510 2.745
H -3.010 1.526 -0.673
H -0.004 0.801 -2.749
N 1.344 -0.003 -0.422
H 0.530 2.617 -1.039
C -0.923 1.008 -0.780
H -2.311 1.084 0.888
H -1.302 -0.352 -2.431
H 1.825 0.523 -1.128
C -2.315 0.849 -0.176
C 1.129 -1.404 1.134
H 3.428 -2.378 1.453
H -1.153 3.139 -1.072
N 2.035 -0.891 0.305
C -0.145 -0.839 0.933
H -2.682 -0.170 -0.302
O 0.668 -2.921 2.884
C -0.978 0.676 -2.275
C 0.027 0.072 -0.087
N 2.798 -2.806 2.106
C 1.494 -2.445 2.125
H -1.680 1.341 -2.778
C -0.452 2.454 -0.593
H -0.390 2.707 0.465
SMILES: CC(C)(C)c1cc(C(N)=O)n[nH]1

32
C15H14ClNO
C -0.084 2.159 -2.697
C 1.143 0.179 1.592
H -1.253 -0.739 0.511
H -0.456 1.154 0.790
H 2.139 2.504 0.909
N 0.529 1.215 0.970
H -1.929 -3.862 3.342
C 0.248 -0.927 2.064
C -0.767 -0.532 -2.714
C -1.315 -3.044 2.995
C -1.701 -2.315 1.879
C 0.679 1.258 -1.953
C -0.936 -1.258 1.406
H 0.185 -3.276 4.505
C 1.298 2.228 0.277
C 1.807 1.739 -1.085
C 0.326 -0.091 -1.974
H 2.338 2.561 -1.568
H -2.367 0.036 -4.030
H 1.591 -1.406 3.649
H 0.182 3.208 -2.698
H 2.523 0.935 -0.915
Cl -3.159 -2.739 1.047
C -0.127 -2.711 3.639
H -1.751 2.433 -4.019
O 2.349 0.144 1.776
C 0.657 -1.665 3.173
H 0.917 -0.802 -1.410
H -1.026 -1.582 -2.718
C -1.522 0.376 -3.450
C -1.175 1.723 -3.442
H 0.656 3.099 0.149
SMILES: O=C(NCCc1ccccc1)c1cccc(Cl)c1